## Calculated reaction energies (gas phase, 298.15 K, ±0.8 kcal/mol)

{"reaction": "CN(C)c1nc(F)c[nH]1 + nitric acid, O[N+](=O)[O-] ⇌ CN(C)c1nc(F)c([N+](=O)[O-])[nH]1 + water, O", "type": "nitration of the aromatic ring with nitric acid", "heat_of_reaction_kcal_per_mol": -29.4, "delta_g_kcal_per_mol": -28.1}
{"reaction": "CN(C)c1nc(F)c[nH]1 + chlorine, ClCl ⇌ CN(C)c1nc(F)c(Cl)[nH]1 + hydrogen chloride, Cl", "type": "chlorination of the aromatic ring", "heat_of_reaction_kcal_per_mol": -24.6, "delta_g_kcal_per_mol": -24.4}
{"reaction": "CN(C)c1nc(F)c[nH]1 + chlorine, ClCl ⇌ CN(CCl)c1nc(F)c[nH]1 + hydrogen chloride, Cl", "type": "chlorination of a saturated carbon", "heat_of_reaction_kcal_per_mol": -33.0, "delta_g_kcal_per_mol": -32.2}
{"reaction": "COC(=O)c1ccc(Cl)c(C#N)c1 + nitric acid, O[N+](=O)[O-] ⇌ COC(=O)c1cc(C#N)c(Cl)cc1[N+](=O)[O-] + water, O", "type": "nitration of the aromatic ring with nitric acid", "heat_of_reaction_kcal_per_mol": -20.0, "delta_g_kcal_per_mol": -18.6}
{"reaction": "COC(=O)c1ccc(Cl)c(C#N)c1 + methane, C ⇌ hydrogen cyanide, C#N + COC(=O)c1ccc(Cl)c(C)c1", "type": "exchange of groups with methane", "heat_of_reaction_kcal_per_mol": 5.0, "delta_g_kcal_per_mol": 4.5}
{"reaction": "COC(=O)c1ccc(Cl)c(C#N)c1 + water, O ⇌ COC(=O)c1ccc(Cl)c(C(N)=O)c1", "type": "addition of water to the C≡N bond", "heat_of_reaction_kcal_per_mol": -17.3, "delta_g_kcal_per_mol": -5.9}
{"reaction": "COC(=O)c1ccc(Cl)c(C#N)c1 + water, O ⇌ methanol, CO + N#Cc1cc(C(=O)O)ccc1Cl", "type": "hydrolysis of the C(=O)-O bond", "heat_of_reaction_kcal_per_mol": 5.4, "delta_g_kcal_per_mol": 4.2}